Conformers (calculated, isolated molecules, atoms numbered as in the SMILES, hydrogens last, ±0.4 kJ/mol)

**CSc1ccncc1C=O**

conformer	shape	relative energy (kJ/mol)
1	C1-S2-C3-C4 1°; C7-C8-C9-O10 -1°	0.0
2	C1-S2-C3-C4 139°; C7-C8-C9-O10 165°	11.1

**CN(N)[C@@](C)(CCCO)c1nnno1**

conformer	shape	relative energy (kJ/mol)
1	C1-N2-N3-H18 84°; C1-N2-C4-C5 -175°; N2-C4-C6-C7 -71°; C4-C6-C7-C8 68°; C6-C7-C8-O9 -75°	0.0
2	C1-N2-N3-H18 -155°; C1-N2-C4-C5 62°; N2-C4-C6-C7 -169°; C4-C6-C7-C8 -67°; C6-C7-C8-O9 -60°; hydrogen bond O9-H···N11 2.10 Å	2.2
3	C1-N2-N3-H18 -84°; C1-N2-C4-C5 -65°; N2-C4-C6-C7 52°; C4-C6-C7-C8 -176°; C6-C7-C8-O9 -58°	6.2
4	C1-N2-N3-H18 40°; C1-N2-C4-C5 64°; N2-C4-C6-C7 -58°; C4-C6-C7-C8 173°; C6-C7-C8-O9 178°	6.8
5	C1-N2-N3-H18 35°; C1-N2-C4-C5 -66°; N2-C4-C6-C7 55°; C4-C6-C7-C8 102°; C6-C7-C8-O9 -177°	11.9

**C=CO[C@@H](/C=C/C(C)C)CO**

conformer	shape	relative energy (kJ/mol)
1	C1-C2-O3-C4 -7°; C2-O3-C4-C5 81°; O3-C4-C5-C6 8°; C5-C6-C7-C8 -5°; O3-C4-C10-O11 62°	0.0
2	C1-C2-O3-C4 -6°; C2-O3-C4-C5 80°; O3-C4-C5-C6 10°; C5-C6-C7-C8 1°; O3-C4-C10-O11 62°	0.2
3	C1-C2-O3-C4 -174°; C2-O3-C4-C5 72°; O3-C4-C5-C6 -123°; C5-C6-C7-C8 119°; O3-C4-C10-O11 58°	1.3
4	C1-C2-O3-C4 -7°; C2-O3-C4-C5 82°; O3-C4-C5-C6 3°; C5-C6-C7-C8 121°; O3-C4-C10-O11 -61°	6.0
5	C1-C2-O3-C4 1°; C2-O3-C4-C5 156°; O3-C4-C5-C6 -117°; C5-C6-C7-C8 -121°; O3-C4-C10-O11 -58°	8.3

**C=CO[C@@H](/C=C\C(C)C)CO**

conformer	shape	relative energy (kJ/mol)
1	C1-C2-O3-C4 -1°; C2-O3-C4-C5 78°; O3-C4-C5-C6 -143°; C5-C6-C7-C8 125°; O3-C4-C10-O11 59°	0.0
2	C1-C2-O3-C4 0°; C2-O3-C4-C5 77°; O3-C4-C5-C6 -141°; C5-C6-C7-C8 124°; O3-C4-C10-O11 178°	3.6
3	C1-C2-O3-C4 -4°; C2-O3-C4-C5 74°; O3-C4-C5-C6 41°; C5-C6-C7-C8 127°; O3-C4-C10-O11 60°	4.4
4	C1-C2-O3-C4 1°; C2-O3-C4-C5 76°; O3-C4-C5-C6 -134°; C5-C6-C7-C8 129°; O3-C4-C10-O11 -60°	5.4
5	C1-C2-O3-C4 11°; C2-O3-C4-C5 142°; O3-C4-C5-C6 -153°; C5-C6-C7-C8 121°; O3-C4-C10-O11 64°	11.1

**O=C(Oc1ccc(OC(F)(F)F)c(NO)c1)[C@@H]1C[C@H]2SCCC[C@@H]21**

conformer	shape	relative energy (kJ/mol)
1	O1-C2-O3-C4 2°; C2-O3-C4-C5 -75°; C6-C7-O8-C9 -79°; C7-O8-C9-F10 67°; C7-C13-N14-O15 156°; C18 on C19 equatorial; C17 on C24 equatorial	0.0
2	O1-C2-O3-C4 2°; C2-O3-C4-C5 125°; C6-C7-O8-C9 28°; C7-O8-C9-F10 169°; C7-C13-N14-O15 156°; C18 on C19 equatorial; C17 on C24 equatorial	3.4
3	O1-C2-O3-C4 3°; C2-O3-C4-C5 -115°; C6-C7-O8-C9 13°; C7-O8-C9-F10 55°; C7-C13-N14-O15 -157°; C18 on C19 equatorial; C17 on C24 equatorial	3.9
4	O1-C2-O3-C4 1°; C2-O3-C4-C5 78°; C6-C7-O8-C9 -9°; C7-O8-C9-F10 -176°; C7-C13-N14-O15 157°; C18 on C19 equatorial; C17 on C24 equatorial	5.0
5	O1-C2-O3-C4 -3°; C2-O3-C4-C5 -68°; C6-C7-O8-C9 82°; C7-O8-C9-F10 179°; C7-C13-N14-O15 159°; C18 on C19 equatorial; C17 on C24 equatorial	6.1

**COCC(O)(O)CC(N)=O**

conformer	shape	relative energy (kJ/mol)
1	C1-O2-C3-C4 -92°; O2-C3-C4-O5 71°; C3-C4-O5-H16 166°; C3-C4-O6-H17 47°; C3-C4-C7-C8 178°; hydrogen bond O5-H···O10 1.90 Å; hydrogen bond O6-H···O2 2.21 Å	0.0
2	C1-O2-C3-C4 -89°; O2-C3-C4-O5 69°; C3-C4-O5-H16 -160°; C3-C4-O6-H17 -85°; C3-C4-C7-C8 178°; hydrogen bond O5-H···O10 1.83 Å	0.4
3	C1-O2-C3-C4 -174°; O2-C3-C4-O5 72°; C3-C4-O5-H16 -160°; C3-C4-O6-H17 -90°; C3-C4-C7-C8 179°; hydrogen bond O5-H···O10 1.84 Å	2.4
4	C1-O2-C3-C4 -180°; O2-C3-C4-O5 -70°; C3-C4-O5-H16 -165°; C3-C4-O6-H17 -53°; C3-C4-C7-C8 -179°; hydrogen bond O5-H···O10 1.91 Å	3.3
5	C1-O2-C3-C4 -179°; O2-C3-C4-O5 -60°; C3-C4-O5-H16 43°; C3-C4-O6-H17 -45°; C3-C4-C7-C8 54°; hydrogen bond O5-H···O2 2.21 Å; hydrogen bond O6-H···O2 2.26 Å; hydrogen bond N9-H···O5 2.19 Å	4.1